**Computed bond dissociation enthalpy by substituent (gas phase, 298.15 K, machine-learned potential, ±1.9 kJ/mol)**

substituent: molecule; product; bond dissociation enthalpy (kJ/mol)
2-hydroxyethyl: N#CCC(=S)CCO; [CH2]C#N + OCC[C]=S; 311.5
methoxymethyl: COCC(=S)CC#N; COC[C]=S + [CH2]C#N; 315.5
dihydroxyboryl: N#CCC(=S)B(O)O; [CH2]C#N + OB(O)[C]=S; 290.1
methylsulfinyl: CS(=O)C(=S)CC#N; CS(=O)[C]=S + [CH2]C#N; 313.8
4-fluorophenyl: N#CCC(=S)c1ccc(F)cc1; [CH2]C#N + Fc1ccc([C]=S)cc1; 305.1
H: N#CCC=S; [CH2]C#N + [CH]=S; 313.6
aminomethyl: N#CCC(=S)CN; [CH2]C#N + NC[C]=S; 311.3